## Calculated geometry of CC(=O)NCC(=O)Nc1cc2c(cc1[C@H](O)c1cnsn1)CCC2, C16H18N4O3S (isolated molecules, Å, at the energy minimum)

42
CC(=O)NCC(=O)Nc1cc2c(cc1[C@H](O)c1cnsn1)CCC2
C 1.34 0.74 4.69
C 1.71 -0.47 3.88
O 2.86 -0.79 3.65
N 0.64 -1.21 3.45
C 0.81 -2.39 2.64
C 0.65 -2.19 1.13
O 0.66 -3.14 0.38
N 0.50 -0.88 0.77
C 0.31 -0.36 -0.52
C 0.62 -1.07 -1.68
C 0.42 -0.46 -2.91
C -0.07 0.84 -3.01
C -0.37 1.55 -1.86
C -0.20 0.95 -0.61
C -0.64 1.70 0.63
O 0.37 1.80 1.63
C -1.84 1.03 1.26
C -3.05 0.76 0.55
N -3.98 0.17 1.27
S -3.36 -0.03 2.76
N -1.88 0.63 2.52
C -0.16 1.26 -4.45
C -0.13 -0.09 -5.19
C 0.69 -1.02 -4.28
H 1.21 0.45 5.73
H 2.15 1.46 4.63
H 0.41 1.19 4.34
H -0.28 -0.81 3.55
H 1.82 -2.77 2.80
H 0.11 -3.17 2.93
H 0.55 -0.21 1.52
H 1.00 -2.08 -1.59
H -0.76 2.56 -1.91
H -0.96 2.70 0.32
H 1.15 2.17 1.21
H -3.23 0.99 -0.49
H -1.05 1.84 -4.68
H 0.70 1.87 -4.72
H 0.29 -0.01 -6.20
H -1.14 -0.48 -5.28
H 1.76 -0.95 -4.50
H 0.41 -2.07 -4.38

Rotational constants (GHz): 0.314, 0.163, 0.134